**Calculated bond lengths and angles (gas phase, atoms numbered as in the SMILES, hydrogens last)**

CC(=O)CCOc1ccnnc1

{"bond": "C1-C2", "length_angstrom": 1.504}
{"bond": "C2=O3", "length_angstrom": 1.212}
{"bond": "C2-C4", "length_angstrom": 1.512}
{"bond": "C4-C5", "length_angstrom": 1.508}
{"bond": "C5-O6", "length_angstrom": 1.426}
{"bond": "O6-C7", "length_angstrom": 1.346}
{"bond": "C7:C8", "length_angstrom": 1.378}
{"bond": "C8:C9", "length_angstrom": 1.397}
{"bond": "C9:N10", "length_angstrom": 1.325}
{"bond": "N10:N11", "length_angstrom": 1.340}
{"bond": "N11:C12", "length_angstrom": 1.320}
{"bond": "C12:C7", "length_angstrom": 1.403}

{"angle": "C1-C2-O3", "value_degrees": 122.3}
{"angle": "C1-C2-C4", "value_degrees": 116.6}
{"angle": "O3-C2-C4", "value_degrees": 121.1}
{"angle": "C2-C4-C5", "value_degrees": 111.5}
{"angle": "C4-C5-O6", "value_degrees": 107.0}
{"angle": "C5-O6-C7", "value_degrees": 116.3}
{"angle": "O6-C7-C8", "value_degrees": 126.4}
{"angle": "O6-C7-C12", "value_degrees": 116.7}
{"angle": "C8-C7-C12", "value_degrees": 116.9}
{"angle": "C7-C8-C9", "value_degrees": 116.1}
{"angle": "C8-C9-N10", "value_degrees": 125.0}
{"angle": "C9-N10-N11", "value_degrees": 118.4}
{"angle": "N10-N11-C12", "value_degrees": 119.8}
{"angle": "N11-C12-C7", "value_degrees": 123.8}

CC(=O)CCOc1cnc[nH]1

{"bond": "C1-C2", "length_angstrom": 1.502}
{"bond": "C2=O3", "length_angstrom": 1.214}
{"bond": "C2-C4", "length_angstrom": 1.514}
{"bond": "C4-C5", "length_angstrom": 1.508}
{"bond": "C5-O6", "length_angstrom": 1.432}
{"bond": "O6-C7", "length_angstrom": 1.354}
{"bond": "C7:C8", "length_angstrom": 1.364}
{"bond": "C8:N9", "length_angstrom": 1.380}
{"bond": "N9:C10", "length_angstrom": 1.311}
{"bond": "C10:N11", "length_angstrom": 1.361}
{"bond": "N11:C7", "length_angstrom": 1.373}

{"angle": "C1-C2-O3", "value_degrees": 121.7}
{"angle": "C1-C2-C4", "value_degrees": 116.3}
{"angle": "O3-C2-C4", "value_degrees": 122.0}
{"angle": "C2-C4-C5", "value_degrees": 113.1}
{"angle": "C4-C5-O6", "value_degrees": 107.8}
{"angle": "C5-O6-C7", "value_degrees": 114.8}
{"angle": "O6-C7-C8", "value_degrees": 132.1}
{"angle": "O6-C7-N11", "value_degrees": 121.3}
{"angle": "C8-C7-N11", "value_degrees": 106.5}
{"angle": "C7-C8-N9", "value_degrees": 109.6}
{"angle": "C8-N9-C10", "value_degrees": 105.5}
{"angle": "N9-C10-N11", "value_degrees": 112.1}
{"angle": "C10-N11-C7", "value_degrees": 106.3}

CC(=O)CCOc1nc2c(nc1C(=O)CCO)[C@H](Cl)CSC2

{"bond": "C1-C2", "length_angstrom": 1.505}
{"bond": "C2=O3", "length_angstrom": 1.212}
{"bond": "C2-C4", "length_angstrom": 1.511}
{"bond": "C4-C5", "length_angstrom": 1.508}
{"bond": "C5-O6", "length_angstrom": 1.437}
{"bond": "O6-C7", "length_angstrom": 1.326}
{"bond": "C7:N8", "length_angstrom": 1.319}
{"bond": "N8:C9", "length_angstrom": 1.340}
{"bond": "C9:C10", "length_angstrom": 1.392}
{"bond": "C10:N11", "length_angstrom": 1.337}
{"bond": "N11:C12", "length_angstrom": 1.322}
{"bond": "C12-C13", "length_angstrom": 1.499}
{"bond": "C13=O14", "length_angstrom": 1.216}
{"bond": "C13-C15", "length_angstrom": 1.510}
{"bond": "C15-C16", "length_angstrom": 1.517}
{"bond": "C16-O17", "length_angstrom": 1.414}
{"bond": "C10-C18", "length_angstrom": 1.502}
{"bond": "C18-Cl19", "length_angstrom": 1.797}
{"bond": "C18-C20", "length_angstrom": 1.516}
{"bond": "C20-S21", "length_angstrom": 1.799}
{"bond": "S21-C22", "length_angstrom": 1.799}
{"bond": "C12:C7", "length_angstrom": 1.421}
{"bond": "C22-C9", "length_angstrom": 1.502}

{"angle": "C1-C2-O3", "value_degrees": 122.2}
{"angle": "C1-C2-C4", "value_degrees": 116.4}
{"angle": "O3-C2-C4", "value_degrees": 121.4}
{"angle": "C2-C4-C5", "value_degrees": 112.0}
{"angle": "C4-C5-O6", "value_degrees": 105.5}
{"angle": "C5-O6-C7", "value_degrees": 116.9}
{"angle": "O6-C7-N8", "value_degrees": 119.6}
{"angle": "O6-C7-C12", "value_degrees": 119.2}
{"angle": "N8-C7-C12", "value_degrees": 121.2}
{"angle": "C7-N8-C9", "value_degrees": 118.5}
{"angle": "N8-C9-C10", "value_degrees": 120.8}
{"angle": "N8-C9-C22", "value_degrees": 115.0}
{"angle": "C10-C9-C22", "value_degrees": 124.1}
{"angle": "C9-C10-N11", "value_degrees": 120.3}